**Electron affinities of radicals (computed, gas phase, 298.15 K, ±0.02 eV)**

| radical | anion | electron affinity (eV) |
| --- | --- | --- |
| [O]C(=O)CCCC1CC1 | O=C([O-])CCCC1CC1 | 3.413 |
| O=C(O)[CH]CCC1CC1 | O=C(O)[CH-]CCC1CC1 | 1.700 |